Reaction energies (computed, gas phase, 298.15 K, ±0.7 kcal/mol):

reaction: type, reaction enthalpy (kcal/mol)
C#Cc1ccc(S(C)(=O)=O)nc1 + C (methane) → C#C (acetylene) + Cc1ccc(S(C)(=O)=O)nc1: exchange of groups with methane, 6.5
C#Cc1ccc(S(C)(=O)=O)nc1 + ClCl (chlorine) → C#Cc1ccc(S(=O)(=O)CCl)nc1 + Cl (hydrogen chloride): chlorination of a saturated carbon, -23.2
C#Cc1ccc(S)nc1 + ClCl (chlorine) → C#Cc1cnc(S)cc1Cl + Cl (hydrogen chloride): chlorination of the aromatic ring, -28.1
C#Cc1ccc(S)nc1 + O[N+](=O)[O-] (nitric acid) → C#Cc1ccc(S)nc1[N+](=O)[O-] + O (water): nitration of the aromatic ring with nitric acid, -23.9
C#Cc1ccc(SC)nc1 + ClCl (chlorine) → C#Cc1cnc(SC)c(Cl)c1 + Cl (hydrogen chloride): chlorination of the aromatic ring, -28.1
C#Cc1ccc(SC)nc1 + ClCl (chlorine) → C#Cc1ccc(SCCl)nc1 + Cl (hydrogen chloride): chlorination of a saturated carbon, -25.8
C#Cc1ccc([N+](=O)[O-])cn1 + [H][H] (hydrogen) → C=Cc1ccc([N+](=O)[O-])cn1: hydrogenation of the C#C bond to C=C, -45.1
C#Cc1ccc([N+](=O)[O-])cn1 + ClCl (chlorine) → C#Cc1ccc([N+](=O)[O-])c(Cl)n1 + Cl (hydrogen chloride): chlorination of the aromatic ring, -23.7
C#Cc1ccc([N+](=O)[O-])nc1 + ClCl (chlorine) → C#Cc1cnc([N+](=O)[O-])cc1Cl + Cl (hydrogen chloride): chlorination of the aromatic ring, -27.2
C#Cc1ccc([N+](=O)[O-])nc1 + O[N+](=O)[O-] (nitric acid) → C#Cc1ccc([N+](=O)[O-])nc1[N+](=O)[O-] + O (water): nitration of the aromatic ring with nitric acid, -21.5
C=Cc1ccc(-c2ccccc2)nc1 + ClCl (chlorine) → C=Cc1cnc(-c2ccccc2)cc1Cl + Cl (hydrogen chloride): chlorination of the aromatic ring, -29.0
C=Cc1ccc(-c2ccccc2)nc1 + O[N+](=O)[O-] (nitric acid) → C=Cc1ccc(-c2ccccc2[N+](=O)[O-])nc1 + O (water): nitration of the aromatic ring with nitric acid, -25.9